# Calculated dissociation curves of CCC1CC1 and c1cnc[nH]1, C···H (isolated molecules, molecules kept rigid in the shapes that they have in contact, zero with the same shapes far apart, ±0.004 eV)

distance (Å): interaction energy (eV)
- 1.97: -0.072
- 2.17: -0.153
- 2.37: -0.171
- 2.57: -0.162
- 2.77: -0.141
- 3.07: -0.108
- 3.37: -0.080
- 3.87: -0.048
- 4.37: -0.030
- 5.37: -0.013
- 6.37: -0.007
- 8.37: -0.003